# Conformers of CC(=O)[C@]1(C(F)F)[C@@H](NO)CC[C@]2(C#N)CCCCC[C@]21C#N (computed, isolated molecules, atoms numbered as in the SMILES, hydrogens last, from a machine-learned potential, ±0.4 kJ/mol)

conformer,shape,ΔE (kJ/mol)
1,C1-C2-C4-C5 -8°; C2-C4-C5-F6 69°; C4-C8-N9-O10 -170°; C8-N9-O10-H30 118°; C2 on C4 equatorial; C5 on C4 axial; N9 on C8 equatorial; C14 on C13 axial; C16 on C13 equatorial; C20 on C21 equatorial; C22 on C21 axial,0.00
2,C1-C2-C4-C5 144°; C2-C4-C5-F6 -146°; C4-C8-N9-O10 -164°; C8-N9-O10-H30 129°; C2 on C4 equatorial; C5 on C4 axial; N9 on C8 equatorial; C14 on C13 axial; C16 on C13 equatorial; C20 on C21 equatorial; C22 on C21 axial,1.44
3,C1-C2-C4-C5 145°; C2-C4-C5-F6 -58°; C4-C8-N9-O10 -170°; C8-N9-O10-H30 126°; C2 on C4 equatorial; C5 on C4 axial; N9 on C8 equatorial; C14 on C13 axial; C16 on C13 equatorial; C20 on C21 equatorial; C22 on C21 axial,6.90
4,C1-C2-C4-C5 139°; C2-C4-C5-F6 -60°; C4-C8-N9-O10 96°; C8-N9-O10-H30 -109°; C2 on C4 equatorial; C5 on C4 axial; N9 on C8 equatorial; C14 on C13 axial; C16 on C13 equatorial; C20 on C21 equatorial; C22 on C21 axial,7.44
5,C1-C2-C4-C5 -33°; C2-C4-C5-F6 -43°; C4-C8-N9-O10 95°; C8-N9-O10-H30 -114°; C2 on C4 equatorial; C5 on C4 axial; N9 on C8 equatorial; C14 on C13 axial; C16 on C13 equatorial; C20 on C21 equatorial; C22 on C21 axial,9.28